Distorted molecules, calculated forces (eV/Å, ±0.009) and positions (Å). Atoms in the order of the SMILES, hydrogens last

C[S@](=O)/C(=C/C(=O)O)C1CC1

Energy above the relaxed shape: 0.400 eV

atom Fx Fy Fz x y z
C1 0.034 -0.198 -0.154 2.415 -1.003 0.047
S2 -0.414 -2.903 -2.875 0.798 -1.760 0.304
O3 0.488 3.304 3.092 0.644 -2.894 -0.853
C4 -0.106 -0.133 -0.186 -0.137 -0.306 -0.210
C5 0.024 -0.024 0.005 -0.659 -0.383 -1.441
C6 -0.035 0.051 -0.042 -1.485 0.675 -2.044
O7 0.013 -0.013 0.002 -1.838 1.707 -1.526
O8 0.035 -0.022 0.064 -1.827 0.352 -3.310
C9 0.031 -0.025 0.067 -0.290 0.787 0.767
C10 -0.024 -0.024 0.019 -1.145 0.559 1.995
C11 0.000 0.056 -0.003 0.330 0.742 2.145
H12 -0.073 -0.015 0.020 2.506 -0.095 0.637
H13 0.007 -0.006 0.025 2.502 -0.794 -1.018
H14 -0.004 0.010 -0.007 3.154 -1.739 0.353
H15 0.015 -0.031 0.020 -0.475 -1.275 -2.027
H16 -0.019 0.023 -0.013 -2.365 1.083 -3.635
H17 0.010 -0.007 -0.026 -0.400 1.761 0.318
H18 -0.001 0.005 -0.003 -1.534 -0.438 2.141
H19 0.013 -0.010 -0.008 -1.807 1.361 2.279
H20 0.008 -0.020 0.007 0.904 -0.124 2.438
H21 -0.002 -0.016 -0.006 0.694 1.680 2.535

C=C/C=C\C=C/OC(C)=O

Energy above the relaxed shape: 1.294 eV

atom Fx Fy Fz x y z
C1 0.040 0.013 -0.022 4.035 -2.073 -0.605
C2 -0.019 0.042 0.001 2.760 -1.756 -0.344
C3 0.007 -0.002 0.000 2.235 -0.413 -0.496
C4 -0.039 -0.044 0.015 0.967 -0.019 -0.252
C5 0.036 -0.261 0.051 -0.104 -0.878 0.208
C6 0.340 0.537 -0.202 -1.354 -0.468 0.448
O7 -1.095 -1.119 0.524 -1.695 0.855 0.258
C8 13.481 14.215 -6.598 -3.086 1.113 0.570
C9 -0.634 -1.262 0.432 -3.185 2.665 0.265
O10 -12.071 -11.741 5.699 -3.819 0.433 0.909
H11 -0.013 -0.007 0.008 4.737 -1.324 -0.949
H12 0.008 -0.022 0.006 4.400 -3.081 -0.485
H13 -0.011 -0.008 0.002 2.089 -2.534 -0.003
H14 0.002 0.002 -0.001 2.942 0.334 -0.838
H15 -0.010 0.010 0.002 0.714 1.021 -0.409
H16 0.037 -0.001 -0.011 0.086 -1.927 0.379
H17 0.013 -0.139 0.026 -2.155 -1.102 0.790
H18 -0.002 -0.247 0.072 -2.518 3.242 0.901
H19 -0.065 0.293 -0.042 -4.217 2.929 0.465
H20 -0.007 -0.261 0.039 -2.933 2.889 -0.770

CS(=O)(=O)C[C@H](CC=O)Cc1ccccc1

Energy above the relaxed shape: 2.038 eV

atom Fx Fy Fz x y z
C1 -0.850 0.522 0.654 2.193 -1.818 -2.059
S2 4.608 3.090 1.614 1.852 -1.485 -0.351
O3 -1.270 -1.385 0.204 0.942 -2.373 0.255
O4 -2.972 -0.579 -1.459 3.213 -1.325 0.292
C5 -1.876 -2.258 -3.722 1.155 0.213 -0.390
C6 -0.534 -1.494 5.028 0.694 0.801 0.832
C7 -3.704 0.718 -0.132 1.821 0.682 2.023
C8 -1.243 0.415 -2.448 3.033 1.417 1.723
O9 0.089 0.416 -0.018 3.157 2.135 0.755
C10 -0.475 2.317 -3.165 -0.614 0.075 1.480
C11 -0.351 1.157 -0.425 -1.757 0.164 0.425
C12 2.832 -1.658 2.322 -2.458 1.393 0.142
C13 -0.163 3.775 1.315 -3.420 1.406 -0.813
C14 1.788 -3.000 0.210 -3.812 0.340 -1.495
C15 1.541 3.487 2.548 -3.155 -0.872 -1.327
C16 1.295 -2.462 1.367 -2.119 -0.905 -0.395
H17 0.504 -0.751 -0.003 2.599 -2.798 -2.109
H18 -0.486 0.005 -0.488 1.253 -1.782 -2.570
H19 0.261 0.101 -0.106 2.867 -1.051 -2.400
H20 1.094 -0.222 1.381 0.314 0.194 -1.198
H21 1.688 0.927 -0.677 1.889 0.803 -0.828
H22 0.186 0.352 -0.093 0.421 1.833 0.679
H23 -0.207 0.773 0.092 2.031 -0.381 2.266
H24 1.066 -1.170 -0.823 1.284 1.241 2.884
H25 2.742 -0.310 2.112 3.815 1.233 2.344
H26 0.201 -0.151 0.526 -0.944 0.681 2.312
H27 0.231 -0.987 0.540 -0.410 -0.936 1.698
H28 -0.551 -0.166 -0.662 -2.158 2.245 0.775
H29 -0.402 -0.023 -0.450 -3.890 2.373 -0.912
H30 -2.943 0.348 -2.480 -4.557 0.379 -2.153
H31 -1.147 -3.264 -1.995 -3.458 -1.718 -1.748
H32 -0.952 1.476 -0.770 -1.581 -1.892 -0.137

O=CCc1ccc(F)cc1

Energy above the relaxed shape: 6.399 eV

atom Fx Fy Fz x y z
O1 -2.362 -0.930 -3.405 -0.861 0.480 3.427
C2 4.093 1.226 4.169 -1.241 0.037 2.299
C3 -0.509 0.057 9.342 -0.223 -0.910 1.600
C4 4.036 8.418 -15.143 0.022 -0.460 0.431
C5 -0.162 -3.384 11.011 -0.624 -0.812 -0.990
C6 3.014 4.870 -8.398 -0.328 -0.289 -2.087
C7 -5.902 -5.975 -4.039 0.672 0.872 -2.099
F8 0.954 0.969 0.484 0.905 1.226 -3.370
C9 6.258 6.350 -4.833 1.284 1.225 -1.012
C10 -4.543 -8.380 9.943 1.072 0.922 0.190
H11 -0.737 0.154 0.062 -2.058 0.402 1.697
H12 -1.078 0.147 -0.579 0.659 -1.050 2.289
H13 -2.278 -4.838 -0.070 -0.774 -1.719 1.517
H14 -0.526 -0.310 -0.255 -1.207 -1.708 -0.898
H15 1.022 1.353 2.925 -0.722 -0.719 -3.162
H16 -1.243 -0.867 0.828 2.145 1.954 -1.299
H17 -0.037 1.139 -2.045 1.563 0.942 1.218

CS(=O)(=O)[C@](O)(C#N)CC(=O)O

Energy above the relaxed shape: 4.290 eV

atom Fx Fy Fz x y z
C1 -0.264 1.913 3.642 0.098 -1.399 2.115
S2 2.620 1.182 -5.179 -0.779 -0.838 0.832
O3 -1.471 0.808 1.724 -2.046 -0.294 1.056
O4 0.168 -1.217 -0.002 -0.669 -1.702 -0.300
C5 -0.874 2.651 -2.139 0.424 0.523 0.296
O6 -0.368 0.874 3.994 1.762 0.191 0.063
C7 1.108 -3.592 -3.400 0.259 1.623 1.324
N8 0.025 2.669 2.722 0.407 2.399 2.128
C9 -4.752 -1.681 0.202 -0.090 1.133 -1.109
C10 -12.165 8.381 6.167 0.088 0.145 -2.393
O11 9.898 -6.652 -3.618 1.066 -0.340 -2.446
O12 6.947 -3.123 -3.443 -1.184 0.135 -3.092
H13 2.353 0.028 -1.410 1.076 -1.722 2.118
H14 0.286 0.640 -0.602 -0.027 -0.732 2.983
H15 -2.440 -3.519 1.037 -0.338 -2.177 2.564
H16 0.003 -1.290 -2.203 1.798 -0.302 -0.713
H17 1.039 0.335 0.489 0.160 2.133 -1.415
H18 1.667 -0.165 -0.262 -1.239 1.236 -0.967
H19 -3.779 1.760 2.283 -0.558 -0.397 -3.928

CC#CC#CCCC#N

Energy above the relaxed shape: 4.221 eV

atom Fx Fy Fz x y z
C1 -1.138 1.955 -1.354 -1.897 -0.920 -4.063
C2 4.421 4.025 11.850 -1.236 -0.862 -2.843
C3 -3.656 -3.473 -11.080 -0.788 -0.433 -1.538
C4 -3.044 -0.889 -6.338 0.094 -0.507 -0.528
C5 5.810 1.611 10.564 0.403 -0.278 0.555
C6 -2.869 -5.830 -3.894 1.221 -0.096 1.948
C7 -5.710 5.037 5.810 0.839 1.116 2.478
C8 3.593 -1.289 2.389 1.343 1.422 3.870
N9 -2.927 0.440 -3.222 2.056 1.391 4.840
H10 -1.713 -1.853 -0.451 -2.516 -1.738 -3.971
H11 0.679 -0.257 -1.607 -1.112 -1.159 -4.720
H12 0.896 -0.813 0.691 -2.496 -0.034 -4.437
H13 0.467 1.744 -0.120 0.931 -1.069 2.479
H14 2.181 -0.542 -0.926 2.247 -0.067 1.838
H15 2.569 -0.605 -1.089 -0.359 1.244 2.713
H16 0.442 0.741 -1.223 1.056 1.998 1.948